Heats of reaction, computed (gas phase, 298.15 K, machine-learned potential, ±2 kJ/mol):

reaction: reaction enthalpy (kJ/mol), Gibbs energy of reaction (kJ/mol), log10 K
O=C(O)NC1CC1 + ClCl → O=C(O)NC1CC1Cl + Cl: -114, -111, 19.5
O=C(O)NC1CC1 + CO → COC(=O)NC1CC1 + O: -17, -13, 2.3
O=C(O)NC1CC1 + [H][H] → CC(C)NC(=O)O: -168, -135, 23.7
O=C(O)NC1CC1 + ClCl → O=C(O)NC1(Cl)CC1 + Cl: -124, -120, 20.9
O=C(O)NC1CC1 + O → NC1CC1 + O=C(O)O: 32, 30, -5.3
O=C(O)NC1CC1 + CN → CNC(=O)NC1CC1 + O: -20, -16, 2.8
O=C(O)NC1CC1 + [H][H] → CCCNC(=O)O: -157, -125, 21.9
O=C(O)NCCO + CN → CNC(=O)NCCO + O: -17, -14, 2.5
O=C(O)NCCO + ClCl → O=C(O)NC(Cl)CO + Cl: -120, -118, 20.7
O=C(O)NCCO + C → CCNC(=O)O + CO: 28, 17, -2.9
O=C(O)NCCO → C=CNC(=O)O + O: 27, -20, 3.6
O=C(O)NCCO + CO → COC(=O)NCCO + O: -18, -14, 2.4
O=C(O)NCCO + C → CCO + CNC(=O)O: 24, 10, -1.8
O=C(O)NCCO + ClCl → O=C(O)NCC(O)Cl + Cl: -147, -142, 24.9
O=C(O)NCCO + O → NCCO + O=C(O)O: 35, 32, -5.7
O=C(O)NCCl + O → NCCl + O=C(O)O: 19, 17, -3.0
O=C(O)NCCl + O → O=C(O)NCO + Cl: 4, 8, -1.3
O=C(O)NCCl + ClCl → O=C(O)NC(Cl)Cl + Cl: -105, -103, 18.1
O=C(O)NCCl + CN → CNC(=O)NCCl + O: -19, -14, 2.5
O=C(O)NCCl + CO → COC(=O)NCCl + O: -20, -15, 2.6
O=C(O)NCO + CO → COC(=O)NCO + O: -18, -14, 2.4
O=C(O)NCO + ClCl → O=C(O)NC(O)Cl + Cl: -130, -126, 22.0
O=C(O)NCO → O=CNC(=O)O + [H][H]: 42, 9, -1.5
O=C(O)NCO + O → NCO + O=C(O)O: 37, 33, -5.9
O=C(O)NCO + CN → CNC(=O)NCO + O: -20, -17, 2.9
O=C(O)NCl + O → NCl + O=C(O)O: -2, -4, 0.8
O=C(O)NCl + CO → COC(=O)NCl + O: -20, -16, 2.8
O=C(O)NCl + CN → CNC(=O)NCl + O: -37, -36, 6.3
O=C(O)Nc1ccco1 + O → Nc1ccco1 + O=C(O)O: 21, 18, -3.1
O=C(O)Nc1ccco1 + CN → CNC(=O)Nc1ccco1 + O: -16, -14, 2.4
O=C(O)Nc1ccco1 + O[N+](=O)[O-] → O=C(O)Nc1occc1[N+](=O)[O-] + O: -117, -109, 19.1
O=C(O)Nc1ccco1 + ClCl → O=C(O)Nc1ccc(Cl)o1 + Cl: -108, -106, 18.6
O=C(O)Nc1ccco1 + ClCl → O=C(O)Nc1occc1Cl + Cl: -92, -91, 15.9
O=C(O)Nc1ccco1 + CO → COC(=O)Nc1ccco1 + O: -19, -15, 2.6
O=C(O)Nc1ccco1 + O[N+](=O)[O-] → O=C(O)Nc1ccc([N+](=O)[O-])o1 + O: -109, -103, 18.1
O=C(O)Nc1cccs1 + O → Nc1cccs1 + O=C(O)O: 25, 21, -3.7
O=C(O)Nc1cccs1 + O[N+](=O)[O-] → O=C(O)Nc1ccc([N+](=O)[O-])s1 + O: -116, -110, 19.2
O=C(O)Nc1cccs1 + ClCl → O=C(O)Nc1cc(Cl)cs1 + Cl: -116, -114, 20.0
O=C(O)Nc1cccs1 + ClCl → O=C(O)Nc1sccc1Cl + Cl: -122, -120, 21.0
O=C(O)Nc1cccs1 + O[N+](=O)[O-] → O=C(O)Nc1sccc1[N+](=O)[O-] + O: -140, -131, 23.0
O=C(O)Nc1cccs1 + CN → CNC(=O)Nc1cccs1 + O: -20, -20, 3.5
O=C(O)Nc1cccs1 + CO → COC(=O)Nc1cccs1 + O: -19, -15, 2.6
O=CN(C(=O)O)C1CC1 + CN → CNC(=O)N(C=O)C1CC1 + O: -35, -34, 5.9
O=CN(C(=O)O)C1CC1 + O → O=C(O)NC1CC1 + O=CO: -1, -11, 2.0
O=CN(C(=O)O)C1CC1 + [H][H] → CCCN(C=O)C(=O)O: -162, -129, 22.6
O=CN(C(=O)O)C1CC1 + CO → COC(=O)N(C=O)C1CC1 + O: -11, -9, 1.6
O=CN(C(=O)O)C1CC1 + O → O=C(O)O + O=CNC1CC1: 10, 1, -0.2
O=CN(C(=O)O)C1CC1 + [H][H] → CC(C)N(C=O)C(=O)O: -164, -131, 22.9
O=CN(C(=O)O)C1CC1 + OO → O=C(O)N(C(=O)O)C1CC1 + O: -339, -333, 58.3
O=CN(C(=O)O)C1CC1 + ClCl → O=CN(C(=O)O)C1(Cl)CC1 + Cl: -115, -112, 19.7